Conformers (calculated, isolated molecules, atoms numbered as in the SMILES, hydrogens last, from a machine-learned potential, ±0.1 kcal/mol):

**CC(C)(C)[C@@]1(OC(F)(F)F)CN[C@@H](CCc2nnn[nH]2)S[C@@H]1Cl**

conformer: shape | energy above the lowest (kcal/mol)
- 1: C1-C2-C5-O6 79°; C2-C5-O6-C7 -72°; C5-O6-C7-F8 -146°; N12-C13-C14-C15 175°; C13-C14-C15-C16 55°; C2 on C5 axial; O6 on C5 equatorial; C14 on C13 equatorial; Cl23 on C22 axial | 0.00
- 2: C1-C2-C5-O6 64°; C2-C5-O6-C7 96°; C5-O6-C7-F8 -137°; N12-C13-C14-C15 -64°; C13-C14-C15-C16 70° | 0.24
- 3: C1-C2-C5-O6 158°; C2-C5-O6-C7 83°; C5-O6-C7-F8 -91°; N12-C13-C14-C15 53°; C13-C14-C15-C16 -74°; C2 on C5 axial; O6 on C5 equatorial; C14 on C13 equatorial; Cl23 on C22 axial | 1.48
- 4: C1-C2-C5-O6 64°; C2-C5-O6-C7 123°; C5-O6-C7-F8 69°; N12-C13-C14-C15 59°; C13-C14-C15-C16 179° | 2.18
- 5: C1-C2-C5-O6 -176°; C2-C5-O6-C7 95°; C5-O6-C7-F8 -134°; N12-C13-C14-C15 88°; C13-C14-C15-C16 -57°; hydrogen bond N12-H···N17 2.21 Å | 2.46

**CC(C)(C)[C@@]1(OC(F)(F)F)CN[C@@H](CCc2nnn[nH]2)S[C@H]1Cl**

- 1: C1-C2-C5-O6 -54°; C2-C5-O6-C7 116°; C5-O6-C7-F8 -168°; N12-C13-C14-C15 -50°; C13-C14-C15-C16 -49° | 0.00
- 2: C1-C2-C5-O6 -52°; C2-C5-O6-C7 -72°; C5-O6-C7-F8 -140°; N12-C13-C14-C15 176°; C13-C14-C15-C16 59° | 0.08
- 3: C1-C2-C5-O6 65°; C2-C5-O6-C7 116°; C5-O6-C7-F8 74°; N12-C13-C14-C15 -74°; C13-C14-C15-C16 82°; hydrogen bond N20-H···N12 2.07 Å | 0.62
- 4: C1-C2-C5-O6 -85°; C2-C5-O6-C7 151°; C5-O6-C7-F8 51°; N12-C13-C14-C15 92°; C13-C14-C15-C16 -61°; C2 on C5 axial; O6 on C5 equatorial; C14 on C13 equatorial; Cl23 on C22 equatorial; hydrogen bond N12-H···N17 2.20 Å | 1.25
- 5: C1-C2-C5-O6 -53°; C2-C5-O6-C7 118°; C5-O6-C7-F8 -178°; N12-C13-C14-C15 60°; C13-C14-C15-C16 -85°; hydrogen bond N12-H···N17 2.17 Å | 2.51